Enthalpies of isomers (calculated, isolated molecules, 298.15 K)

**C14H23N5OS (±1.3 kJ/mol)**

isomer,relative enthalpy (kJ/mol)
C=C[C@H]1[C@H](Cn2cnnn2)C[C@H]2CC[C@H](N)O[C@@H]2[C@H]1SC,0
C=C[C@H]1[C@H](Cn2cnnn2)C[C@@H]2CC[C@@H](N)O[C@@H]2[C@H]1SC,4
C=C[C@H]1[C@H](Cn2cnnn2)C[C@@H]2CC[C@H](N)O[C@@H]2[C@H]1SC,22
C=C[C@H]1[C@H](Cn2cnnn2)C[C@H]2CC[C@H](N)O[C@H]2[C@H]1SC,23

**C9H13N (±0.8 kJ/mol)**

isomer,relative enthalpy (kJ/mol)
C#CCC/C(=N\C)C(=C)C,0
C#CCC/C(=N/C)C(=C)C,9

**C8H11NO (±1.9 kJ/mol)**

isomer,relative enthalpy (kJ/mol)
CNc1cccc(CO)c1,0
C#CN1C[C@H](CC)CC1=O,119
C=CCC=C=CCC(N)=O,133
C#CCOC(=N)CC1CC1,260
C#CCC/C(CC=C)=N\O,338

**C5H10FN5S (±0.9 kJ/mol)**

isomer,relative enthalpy (kJ/mol)
CN[C@H]1CNS[C@@]1(F)N(N)C#N,0
CN[C@H]1CNS[C@]1(F)N(N)C#N,2

**C11H21NO3 (±3 kJ/mol)**

isomer,relative enthalpy (kJ/mol)
CC(=O)NC[C@H](C)OC(=O)CC(C)(C)C,0
CO[C@H]1OC[C@H](C(C)(C)C)[C@H]1NC(C)=O,100
OCCCO[C@H]1C[C@H]2NCCCC[C@H]2O1,187

**C12H13F5N4O3 (±1.4 kJ/mol)**

isomer,relative enthalpy (kJ/mol)
NC(F)(F)[C@]1(C(=O)Nc2ccnnc2)C[C@@H](OC(F)(F)F)CCO1,0
NC(F)(F)[C@]1(C(=O)Nc2ccnnc2)C[C@H](OC(F)(F)F)CCO1,10

**C5H4ClNO2 (±0.8 kJ/mol)**

isomer,relative enthalpy (kJ/mol)
O/N=C(\Cl)c1ccoc1,0
O/N=C(/Cl)c1ccoc1,9

**C7H15BO3 (±0.9 kJ/mol)**

isomer,relative enthalpy (kJ/mol)
CO[C@@H]1CC[C@H](B(O)O)CC1,0
CO[C@@H]1CC[C@@H](B(O)O)CC1,0